Proton affinities (calculated, gas phase, 298.15 K, ±0.6 kcal/mol):

CN(C)c1cccc2ccc(C3CC3)cc12

ion formed: atom, proton affinity (kcal/mol)
C[NH+](C)c1cccc2ccc(C3CC3)cc12: N, 229.0

CN(C)c1cccc2ccc(F)cc12

C[NH+](C)c1cccc2ccc(F)cc12: N, 224.0

COC(=O)c1ccc2cccc(Br)c2c1

COC(=[OH+])c1ccc2cccc(Br)c2c1: O, 204.4

COC(=O)c1ccc2cccc(C#N)c2c1

COC(=[OH+])c1ccc2cccc(C#N)c2c1: O, 201.4
COC(=O)c1ccc2cccc(C#[NH+])c2c1: N, 197.0
C[OH+]C(=O)c1ccc2cccc(C#N)c2c1: O, 181.0

COC(=O)c1ccc2cccc(C(C)(C)C)c2c1

COC(=[OH+])c1ccc2cccc(C(C)(C)C)c2c1: O, 207.8

COC(=O)c1ccc2cccc(C(C)C)c2c1

COC(=[OH+])c1ccc2cccc(C(C)C)c2c1: O, 207.6